## Conformers, calculated (gas phase, atoms numbered as in the SMILES, hydrogens last, ±0.004 eV)

### C=CCC(=O)/C=C\[C@@H](O)c1ccc(Cl)cc1

{"conformer": "1", "shape": "C1-C2-C3-C4 -116°; C2-C3-C4-O5 -104°; C3-C4-C6-C7 162°; C6-C7-C8-O9 72°; C7-C8-O9-H25 -71°; hydrogen bond O9-H···O5 1.96 Å", "energy_above_the_lowest_ev": 0.000}
{"conformer": "2", "shape": "C1-C2-C3-C4 116°; C2-C3-C4-O5 121°; C3-C4-C6-C7 162°; C6-C7-C8-O9 73°; C7-C8-O9-H25 -71°; hydrogen bond O9-H···O5 1.98 Å", "energy_above_the_lowest_ev": 0.007}
{"conformer": "3", "shape": "C1-C2-C3-C4 113°; C2-C3-C4-O5 82°; C3-C4-C6-C7 151°; C6-C7-C8-O9 76°; C7-C8-O9-H25 -69°; hydrogen bond O9-H···O5 1.99 Å", "energy_above_the_lowest_ev": 0.020}
{"conformer": "4", "shape": "C1-C2-C3-C4 116°; C2-C3-C4-O5 105°; C3-C4-C6-C7 -165°; C6-C7-C8-O9 142°; C7-C8-O9-H25 178°", "energy_above_the_lowest_ev": 0.032}
{"conformer": "5", "shape": "C1-C2-C3-C4 -129°; C2-C3-C4-O5 -7°; C3-C4-C6-C7 -163°; C6-C7-C8-O9 141°; C7-C8-O9-H25 179°", "energy_above_the_lowest_ev": 0.034}

### C=CCC(=O)/C=C/[C@@H](O)c1ccc(OC)cc1

{"conformer": "1", "shape": "C1-C2-C3-C4 113°; C2-C3-C4-O5 106°; C3-C4-C6-C7 179°; C6-C7-C8-O9 -6°; C7-C8-O9-H26 167°", "energy_above_the_lowest_ev": 0.000}
{"conformer": "2", "shape": "C1-C2-C3-C4 130°; C2-C3-C4-O5 6°; C3-C4-C6-C7 -2°; C6-C7-C8-O9 -4°; C7-C8-O9-H26 169°", "energy_above_the_lowest_ev": 0.018}
{"conformer": "3", "shape": "C1-C2-C3-C4 119°; C2-C3-C4-O5 91°; C3-C4-C6-C7 -2°; C6-C7-C8-O9 121°; C7-C8-O9-H26 -58°", "energy_above_the_lowest_ev": 0.033}
{"conformer": "4", "shape": "C1-C2-C3-C4 -129°; C2-C3-C4-O5 -9°; C3-C4-C6-C7 1°; C6-C7-C8-O9 128°; C7-C8-O9-H26 170°", "energy_above_the_lowest_ev": 0.034}

### C=CCC(=O)/C=C\[C@@H](O)c1ccc(OC)cc1

{"conformer": "1", "shape": "C1-C2-C3-C4 -116°; C2-C3-C4-O5 -98°; C3-C4-C6-C7 163°; C6-C7-C8-O9 71°; C7-C8-O9-H26 -70°; hydrogen bond O9-H···O5 1.96 Å", "energy_above_the_lowest_ev": 0.000}
{"conformer": "2", "shape": "C1-C2-C3-C4 120°; C2-C3-C4-O5 123°; C3-C4-C6-C7 161°; C6-C7-C8-O9 74°; C7-C8-O9-H26 -70°; hydrogen bond O9-H···O5 1.98 Å", "energy_above_the_lowest_ev": 0.008}
{"conformer": "3", "shape": "C1-C2-C3-C4 -129°; C2-C3-C4-O5 -4°; C3-C4-C6-C7 -168°; C6-C7-C8-O9 145°; C7-C8-O9-H26 173°", "energy_above_the_lowest_ev": 0.025}
{"conformer": "4", "shape": "C1-C2-C3-C4 14°; C2-C3-C4-O5 -104°; C3-C4-C6-C7 161°; C6-C7-C8-O9 72°; C7-C8-O9-H26 -71°; hydrogen bond O9-H···O5 1.97 Å", "energy_above_the_lowest_ev": 0.033}
{"conformer": "5", "shape": "C1-C2-C3-C4 -116°; C2-C3-C4-O5 -110°; C3-C4-C6-C7 -170°; C6-C7-C8-O9 146°; C7-C8-O9-H26 174°", "energy_above_the_lowest_ev": 0.036}

### C=CCC(=O)/C=C/[C@@H](O)c1cccs1

{"conformer": "1", "shape": "C1-C2-C3-C4 115°; C2-C3-C4-O5 110°; C3-C4-C6-C7 176°; C6-C7-C8-O9 -7°; C7-C8-O9-H23 167°", "energy_above_the_lowest_ev": 0.000}
{"conformer": "2", "shape": "C1-C2-C3-C4 115°; C2-C3-C4-O5 106°; C3-C4-C6-C7 -178°; C6-C7-C8-O9 -3°; C7-C8-O9-H23 83°", "energy_above_the_lowest_ev": 0.014}
{"conformer": "3", "shape": "C1-C2-C3-C4 120°; C2-C3-C4-O5 94°; C3-C4-C6-C7 -1°; C6-C7-C8-O9 129°; C7-C8-O9-H23 167°", "energy_above_the_lowest_ev": 0.025}
{"conformer": "4", "shape": "C1-C2-C3-C4 128°; C2-C3-C4-O5 3°; C3-C4-C6-C7 -1°; C6-C7-C8-O9 126°; C7-C8-O9-H23 169°", "energy_above_the_lowest_ev": 0.031}
{"conformer": "5", "shape": "C1-C2-C3-C4 128°; C2-C3-C4-O5 4°; C3-C4-C6-C7 177°; C6-C7-C8-O9 -4°; C7-C8-O9-H23 168°", "energy_above_the_lowest_ev": 0.038}

### C=CCC(=O)/C=C\[C@@H](O)c1cccs1

{"conformer": "1", "shape": "C1-C2-C3-C4 -117°; C2-C3-C4-O5 -103°; C3-C4-C6-C7 161°; C6-C7-C8-O9 74°; C7-C8-O9-H23 -71°; hydrogen bond O9-H···O5 1.98 Å", "energy_above_the_lowest_ev": 0.000}
{"conformer": "2", "shape": "C1-C2-C3-C4 128°; C2-C3-C4-O5 5°; C3-C4-C6-C7 161°; C6-C7-C8-O9 74°; C7-C8-O9-H23 -72°; hydrogen bond O9-H···O5 1.98 Å", "energy_above_the_lowest_ev": 0.003}
{"conformer": "3", "shape": "C1-C2-C3-C4 127°; C2-C3-C4-O5 2°; C3-C4-C6-C7 -169°; C6-C7-C8-O9 147°; C7-C8-O9-H23 175°", "energy_above_the_lowest_ev": 0.006}
{"conformer": "4", "shape": "C1-C2-C3-C4 115°; C2-C3-C4-O5 115°; C3-C4-C6-C7 163°; C6-C7-C8-O9 72°; C7-C8-O9-H23 -71°; hydrogen bond O9-H···O5 1.96 Å", "energy_above_the_lowest_ev": 0.008}
{"conformer": "5", "shape": "C1-C2-C3-C4 117°; C2-C3-C4-O5 105°; C3-C4-C6-C7 -164°; C6-C7-C8-O9 -54°; C7-C8-O9-H23 60°; hydrogen bond O9-H···O5 1.79 Å", "energy_above_the_lowest_ev": 0.040}

### C=CCC(=O)/C=C/CO

{"conformer": "1", "shape": "C1-C2-C3-C4 124°; C2-C3-C4-O5 92°; C3-C4-C6-C7 2°; C6-C7-C8-O9 -3°; C7-C8-O9-H19 -65°", "energy_above_the_lowest_ev": 0.000}
{"conformer": "2", "shape": "C1-C2-C3-C4 129°; C2-C3-C4-O5 6°; C3-C4-C6-C7 -2°; C6-C7-C8-O9 2°; C7-C8-O9-H19 64°", "energy_above_the_lowest_ev": 0.000}
{"conformer": "3", "shape": "C1-C2-C3-C4 128°; C2-C3-C4-O5 7°; C3-C4-C6-C7 -1°; C6-C7-C8-O9 -125°; C7-C8-O9-H19 62°", "energy_above_the_lowest_ev": 0.001}
{"conformer": "4", "shape": "C1-C2-C3-C4 125°; C2-C3-C4-O5 95°; C3-C4-C6-C7 1°; C6-C7-C8-O9 3°; C7-C8-O9-H19 65°", "energy_above_the_lowest_ev": 0.003}
{"conformer": "5", "shape": "C1-C2-C3-C4 123°; C2-C3-C4-O5 93°; C3-C4-C6-C7 -2°; C6-C7-C8-O9 -125°; C7-C8-O9-H19 60°", "energy_above_the_lowest_ev": 0.003}